Calculated geometry (gas phase, Å, at the energy minimum):

O=C(Nc1nsnc1B(O)O)[C@@H]1CCCC[C@@H]1/N=N\[C@H]1CCN1, C12H19BN6O3S

42
C12H19BN6O3S
O -0.07 -2.77 -1.08
C 0.45 -1.69 -0.99
N 0.19 -0.63 -1.85
C -0.78 -0.56 -2.83
N -1.50 -1.59 -3.24
S -2.51 -1.02 -4.39
N -2.05 0.54 -4.40
C -1.08 0.68 -3.49
B -0.45 2.09 -3.27
O -0.86 3.17 -3.97
O 0.54 2.22 -2.34
C 1.46 -1.31 0.09
C 1.99 -2.55 0.80
C 3.02 -2.15 1.86
C 2.41 -1.18 2.87
C 1.86 0.06 2.17
C 0.84 -0.30 1.08
N -0.32 -0.95 1.73
N -1.34 -0.30 2.00
C -1.43 1.15 1.68
C -1.98 1.38 0.26
C -3.36 1.51 0.94
N -2.66 1.72 2.23
H 0.67 0.24 -1.68
H -1.56 2.93 -4.59
H 0.88 3.11 -2.29
H 2.29 -0.79 -0.40
H 1.16 -3.08 1.26
H 2.43 -3.22 0.07
H 3.38 -3.04 2.37
H 3.88 -1.68 1.38
H 1.61 -1.68 3.42
H 3.16 -0.88 3.60
H 2.68 0.60 1.69
H 1.40 0.73 2.89
H 0.55 0.60 0.54
H -0.52 1.67 1.99
H -1.62 2.31 -0.18
H -1.85 0.55 -0.44
H -3.99 2.34 0.63
H -3.92 0.58 0.89
H -3.03 1.19 3.01

Rotational constants (GHz): 0.324, 0.170, 0.145

O=C(Nc1nsnc1B(O)O)[C@@H]1CCCC[C@H]1/N=N/[C@@H]1CCN1, C12H19BN6O3S

42
C12H19BN6O3S
O -2.25 -0.49 -1.77
C -1.25 0.16 -1.54
N -1.37 1.29 -0.75
C -0.42 2.16 -0.25
N 0.73 2.43 -0.83
S 1.52 3.48 0.12
N 0.40 3.66 1.29
C -0.63 2.88 0.98
B -1.88 2.89 1.92
O -1.91 3.63 3.06
O -2.99 2.20 1.52
C 0.11 -0.27 -2.05
C -0.02 -0.91 -3.43
C 1.33 -1.41 -3.93
C 1.94 -2.40 -2.94
C 2.06 -1.78 -1.56
C 0.71 -1.28 -1.06
N 0.92 -0.58 0.22
N 0.24 -1.04 1.15
C 0.38 -0.25 2.37
C 0.54 -1.15 3.60
C -0.99 -1.01 3.78
N -0.95 0.15 2.85
H -2.29 1.37 -0.33
H -1.07 4.07 3.20
H -3.72 2.28 2.14
H 0.78 0.59 -2.10
H -0.73 -1.74 -3.37
H -0.44 -0.19 -4.12
H 2.01 -0.56 -4.05
H 1.21 -1.87 -4.91
H 2.92 -2.73 -3.29
H 1.31 -3.29 -2.89
H 2.75 -0.93 -1.58
H 2.46 -2.50 -0.84
H 0.02 -2.11 -0.91
H 1.09 0.57 2.20
H 0.92 -2.15 3.41
H 1.11 -0.67 4.39
H -1.35 -0.76 4.77
H -1.53 -1.86 3.39
H -1.66 0.13 2.12

Rotational constants (GHz): 0.341, 0.190, 0.165

O=C(Cc1ccccc1)Nc1ccccc1, C14H13NO

29
C14H13NO
O -2.95 -0.24 0.27
C -1.86 -0.07 -0.24
C -1.75 0.18 -1.75
C -0.37 0.32 -2.31
C 0.33 -0.79 -2.79
C 1.63 -0.66 -3.26
C 2.26 0.58 -3.26
C 1.58 1.69 -2.78
C 0.27 1.57 -2.31
N -0.68 -0.08 0.44
C -0.46 -0.28 1.81
C -1.48 -0.46 2.74
C -1.15 -0.64 4.08
C 0.17 -0.65 4.50
C 1.18 -0.48 3.57
C 0.88 -0.29 2.23
H -2.28 -0.65 -2.22
H -2.34 1.08 -1.94
H -0.16 -1.75 -2.79
H 2.15 -1.54 -3.64
H 3.27 0.67 -3.63
H 2.06 2.66 -2.78
H -0.25 2.44 -1.94
H 0.15 0.06 -0.12
H -2.51 -0.45 2.41
H -1.95 -0.78 4.80
H 0.41 -0.79 5.55
H 2.22 -0.49 3.88
H 1.67 -0.16 1.50

Rotational constants (GHz): 1.004, 0.297, 0.250

O=CC[C@@H](Cc1ccncc1)c1ccncc1, C14H14N2O

31
C14H14N2O
O -2.55 2.20 1.74
C -1.68 2.96 1.39
C -0.38 2.54 0.77
C -0.26 1.04 0.55
C -1.16 0.59 -0.62
C -1.28 -0.90 -0.69
C -2.17 -1.57 0.14
C -2.23 -2.96 0.10
N -1.47 -3.71 -0.70
C -0.61 -3.06 -1.49
C -0.49 -1.67 -1.53
C 1.16 0.60 0.33
C 2.00 1.24 -0.57
C 3.29 0.76 -0.77
N 3.78 -0.32 -0.14
C 2.97 -0.94 0.71
C 1.67 -0.52 0.98
H -1.80 4.05 1.54
H -0.26 3.10 -0.16
H 0.42 2.91 1.43
H -0.64 0.54 1.45
H -2.14 1.03 -0.49
H -0.73 0.98 -1.55
H -2.82 -1.02 0.82
H -2.92 -3.49 0.74
H 0.00 -3.68 -2.14
H 0.23 -1.21 -2.19
H 1.68 2.12 -1.11
H 3.96 1.25 -1.46
H 3.38 -1.80 1.21
H 1.06 -1.08 1.68

Rotational constants (GHz): 0.501, 0.450, 0.268

FCC/C=C/Br, C4H6BrF

12
C4H6BrF
F 1.73 -0.15 -1.63
C 0.95 -1.04 -0.88
C 0.55 -0.38 0.42
C -0.31 0.83 0.20
C -1.53 0.93 0.72
Br -2.63 2.43 0.44
H 1.55 -1.93 -0.70
H 0.08 -1.29 -1.48
H 1.46 -0.09 0.95
H 0.03 -1.11 1.03
H 0.09 1.63 -0.40
H -1.99 0.17 1.33

Rotational constants (GHz): 8.348, 0.665, 0.634

CC[C@@H](C(=O)O)c1ccccc1, C10H12O2

24
C10H12O2
C 2.71 -1.23 1.24
C 1.23 -1.11 0.93
C 0.89 0.17 0.17
C 1.54 0.18 -1.20
O 1.73 -0.79 -1.89
O 1.87 1.42 -1.60
C -0.60 0.35 -0.01
C -1.26 1.41 0.61
C -2.64 1.56 0.47
C -3.37 0.66 -0.30
C -2.71 -0.40 -0.93
C -1.34 -0.55 -0.78
H 2.91 -2.13 1.82
H 3.06 -0.38 1.82
H 3.30 -1.29 0.33
H 0.64 -1.11 1.85
H 0.90 -1.96 0.33
H 1.27 1.04 0.71
H 2.22 1.34 -2.49
H -0.70 2.12 1.20
H -3.14 2.39 0.96
H -4.43 0.78 -0.41
H -3.27 -1.10 -1.53
H -0.83 -1.36 -1.28

Rotational constants (GHz): 1.603, 0.603, 0.565